## Calculated bond lengths and angles (gas phase, atoms numbered as in the SMILES, hydrogens last)

### CO[C@@H]1CO[C@@H](N(C)C)N[C@H]1C(F)F

bond,length (Å)
C1-O2,1.414
O2-C3,1.413
C3-C4,1.524
C4-O5,1.412
O5-C6,1.422
C6-N7,1.422
N7-C8,1.459
N7-C9,1.454
C6-N10,1.446
N10-C11,1.450
C11-C12,1.511
C12-F13,1.355
C12-F14,1.364
C11-C3,1.519

angle,value (degrees)
C1-O2-C3,113.0
O2-C3-C4,111.9
O2-C3-C11,107.3
C4-C3-C11,108.2
C3-C4-O5,110.3
C4-O5-C6,111.5
O5-C6-N7,111.3
O5-C6-N10,108.9
N7-C6-N10,109.7
C6-N7-C8,113.8
C6-N7-C9,112.1
C8-N7-C9,111.0
C6-N10-C11,112.0
N10-C11-C12,110.4

### CO[C@@H]1CO[C@H](N(C)C)N[C@@H]1C(F)F

bond,length (Å)
C1-O2,1.411
O2-C3,1.413
C3-C4,1.525
C4-O5,1.413
O5-C6,1.418
C6-N7,1.436
N7-C8,1.458
N7-C9,1.456
C6-N10,1.440
N10-C11,1.456
C11-C12,1.512
C12-F13,1.362
C12-F14,1.354
C11-C3,1.524

angle,value (degrees)
C1-O2-C3,113.8
O2-C3-C4,113.3
O2-C3-C11,106.0
C4-C3-C11,107.5
C3-C4-O5,112.0
C4-O5-C6,111.3
O5-C6-N7,107.1
O5-C6-N10,112.6
N7-C6-N10,109.6
C6-N7-C8,110.7
C6-N7-C9,111.7
C8-N7-C9,109.7
C6-N10-C11,110.5
N10-C11-C12,109.5

### CO[C@@H]1CO[C@H](N(C)C)N[C@H]1C(F)F

bond,length (Å)
C1-O2,1.413
O2-C3,1.408
C3-C4,1.518
C4-O5,1.421
O5-C6,1.429
C6-N7,1.430
N7-C8,1.456
N7-C9,1.454
C6-N10,1.444
N10-C11,1.451
C11-C12,1.517
C12-F13,1.361
C12-F14,1.362
C11-C3,1.543

angle,value (degrees)
C1-O2-C3,112.9
O2-C3-C4,107.0
O2-C3-C11,112.7
C4-C3-C11,108.3
C3-C4-O5,109.1
C4-O5-C6,114.6
O5-C6-N7,115.6
O5-C6-N10,108.3
N7-C6-N10,109.2
C6-N7-C8,114.8
C6-N7-C9,111.9
C8-N7-C9,110.6
C6-N10-C11,114.1
N10-C11-C12,113.5

### CO[C@@H]1CO[C@H](NC(=O)Nc2ccncn2)[C@H](C)C1

bond,length (Å)
C1-O2,1.410
O2-C3,1.413
C3-C4,1.519
C4-O5,1.417
O5-C6,1.418
C6-N7,1.440
N7-C8,1.350
C8=O9,1.213
C8-N10,1.411
N10-C11,1.371
C11:C12,1.405
C12:C13,1.374
C13:N14,1.346
N14:C15,1.321
C15:N16,1.338
C6-C17,1.527
C17-C18,1.521
C17-C19,1.528
C19-C3,1.523
N16:C11,1.334

angle,value (degrees)
C1-O2-C3,113.3
O2-C3-C4,106.0
O2-C3-C19,113.0
C4-C3-C19,109.8
C3-C4-O5,111.6
C4-O5-C6,113.2
O5-C6-N7,112.1
O5-C6-C17,110.3
N7-C6-C17,110.8
C6-N7-C8,121.2
N7-C8-O9,126.2
N7-C8-N10,115.6
O9-C8-N10,118.2
C8-N10-C11,132.0

### CO[C@@H]1CO[C@](O)(N(C)C[C@@H](O)c2c(N)nnnc2N(C)C)C1

bond,length (Å)
C1-O2,1.411
O2-C3,1.414
C3-C4,1.523
C4-O5,1.423
O5-C6,1.418
C6-O7,1.395
C6-N8,1.447
N8-C9,1.459
N8-C10,1.457
C10-C11,1.534
C11-O12,1.425
C11-C13,1.509
C13:C14,1.392
C14-N15,1.382
C14:N16,1.346
N16:N17,1.311
N17:N18,1.315
N18:C19,1.345
C19-N20,1.395
N20-C21,1.464
N20-C22,1.457
C6-C23,1.542
C23-C3,1.523
C19:C13,1.396

angle,value (degrees)
C1-O2-C3,113.0
O2-C3-C4,112.3
O2-C3-C23,107.8
C4-C3-C23,101.6
C3-C4-O5,104.3
C4-O5-C6,108.0
O5-C6-O7,110.1
O5-C6-N8,105.8
O5-C6-C23,106.0
O7-C6-N8,109.3
O7-C6-C23,107.2
N8-C6-C23,118.3
C6-N8-C9,113.1
C6-N8-C10,113.8

### CO[C@@H]1CO[C@@H](O)[C@H](N)C1

bond,length (Å)
C1-O2,1.410
O2-C3,1.413
C3-C4,1.519
C4-O5,1.416
O5-C6,1.412
C6-O7,1.390
C6-C8,1.515
C8-N9,1.456
C8-C10,1.523
C10-C3,1.523

angle,value (degrees)
C1-O2-C3,113.4
O2-C3-C4,106.0
O2-C3-C10,112.9
C4-C3-C10,109.4
C3-C4-O5,110.7
C4-O5-C6,111.4
O5-C6-O7,108.0
O5-C6-C8,110.9
O7-C6-C8,108.0
C6-C8-N9,108.7
C6-C8-C10,108.9
N9-C8-C10,110.0
C8-C10-C3,110.9